Isomers, computed (gas phase, 298.15 K):

C11H11N3O3S (±3 kJ/mol)

isomer,relative enthalpy (kJ/mol)
CS(=O)(=O)c1ccccc1NC(=O)n1ccnc1,0
CS(=O)(=O)c1cccc(COc2ccnnn2)c1,245
O/N=C/c1ccc(COC2COC2)c2nnsc12,380

C14H20N6S (±1.3 kJ/mol)

isomer,relative enthalpy (kJ/mol)
C[C@@H]1NN[C@H](NCS)[C@H]1CNc1cnc2ccncc2c1,0
C[C@@H]1NN[C@@H](NCS)[C@H]1CNc1cnc2ccncc2c1,5
C[C@@H]1NN[C@H](NCS)[C@@H]1CNc1cnc2ccncc2c1,9
C[C@@H]1NN[C@@H](NCS)[C@@H]1CNc1cnc2ccncc2c1,16

C7H7NO3 (±0.9 kJ/mol)

isomer,relative enthalpy (kJ/mol)
CC(=O)[C@@H]1C[C@H](C#N)C(=O)O1,0
CC(=O)[C@@H]1C[C@@H](C#N)C(=O)O1,1